# Calculated geometry and vibrations (isolated molecules, Å, at the energy minimum)

## CS(=O)(=O)[C@H](O)C(=O)OC[N+](=O)[O-], C4H7NO7S

20
C4H7NO7S
C -2.2065 1.5409 -0.3430
H -2.6900 0.8497 -1.0252
H -2.1365 2.5432 -0.7449
H 3.5938 -0.6130 0.4371
O -1.6545 -1.0047 0.1045
C 3.1628 -1.1247 -0.4187
S 1.6731 -0.3054 -0.8828
H 3.8155 -1.0327 -1.2839
O -0.9278 1.1330 0.0279
H 1.0161 0.1051 1.3754
O 1.9315 1.0959 -1.0149
H 2.9458 -2.1642 -0.1996
C -0.7874 -0.1876 0.2276
O 0.6946 -1.8832 1.0010
C 0.6306 -0.5591 0.6023
H -0.0988 -2.3172 0.6577
N -3.1107 1.6274 0.8634
O -2.6790 1.2813 1.9432
O 1.0525 -1.0374 -1.9471
O -4.2252 2.0526 0.6200

Harmonic vibrations (cm^-1): 24, 39, 49, 67, 104, 130, 174, 206, 219, 259, 310, 332, 349, 352, 407, 441, 480, 515, 573, 579, 619, 712, 740, 797, 822, 921, 930, 974, 982, 1104, 1118, 1145, 1183, 1212, 1264, 1302, 1319, 1351, 1384, 1387, 1411, 1449, 1455, 1465, 1479, 1644, 1822, 3068, 3101, 3129, 3170, 3195, 3214, 3727
Zero-point energy: 3.732 eV
Entropy at 298.15 K (vibrations below 60 cm^-1 counted as 60): 489.5 J/(mol K)
Rotational constants (GHz): 1.714, 0.382, 0.355

## CC(C)(C)c1ccc2cc(N)oc2c1, C12H15NO

29
C12H15NO
H -2.9970 0.2146 0.9918
H -0.4887 -0.6591 -1.6947
C -0.3966 0.4999 0.1420
H 3.6052 -2.3416 1.4817
C -2.6386 1.2437 0.9575
H 0.0027 1.4187 2.0445
H -1.5508 1.2315 -2.3140
C -2.2441 1.0937 -1.4839
C 1.4085 -0.1322 1.6818
C -1.5859 1.4122 -0.1439
C 0.3165 0.6550 1.3459
H -3.4897 1.8991 0.7658
H 3.9207 -4.3411 -0.4568
H 2.8005 -4.3219 -1.6914
H -0.3763 3.0189 -0.9627
H -3.0892 1.7647 -1.6402
C 1.8192 -1.1219 0.7873
C 1.1030 -1.2583 -0.3996
H -2.2354 1.4929 1.9381
H 1.9247 0.0217 2.6192
C 2.8500 -2.1291 0.7465
N 3.3800 -3.7672 -1.0814
C 0.0127 -0.4876 -0.7549
H -2.6203 0.0707 -1.5129
H -1.9614 3.5334 -0.3683
O 1.6334 -2.2755 -1.1571
C -1.1160 2.8707 -0.1757
H -0.6645 3.1656 0.7707
C 2.6773 -2.7715 -0.4352

Harmonic vibrations (cm^-1): 44, 86, 150, 164, 212, 225, 259, 267, 273, 309, 318, 336, 349, 366, 420, 446, 460, 490, 520, 570, 628, 658, 684, 707, 722, 748, 769, 832, 843, 865, 883, 940, 944, 955, 959, 966, 994, 1048, 1054, 1102, 1104, 1150, 1190, 1218, 1242, 1245, 1264, 1315, 1321, 1372, 1399, 1400, 1417, 1429, 1467, 1487, 1490, 1495, 1509, 1513, 1522, 1534, 1624, 1630, 1672, 1687, 3027, 3028, 3032, 3101, 3103, 3108, 3109, 3115, 3117, 3178, 3196, 3221, 3263, 3565, 3672
Zero-point energy: 6.701 eV
Entropy at 298.15 K (vibrations below 60 cm^-1 counted as 60): 461.0 J/(mol K)
Rotational constants (GHz): 1.816, 0.374, 0.333

## COc1nnc2cc3scnc3cc2n1, C9H6N4OS

21
C9H6N4OS
C 2.2531 -0.1315 -0.1047
H -3.2264 -2.3948 0.5447
H -3.1060 -1.5503 2.0967
C 2.2312 1.1215 -0.7871
C -0.1277 -0.0787 0.0503
H 5.4672 -0.0832 -0.3744
C -2.3676 0.0666 0.1490
C -0.1345 1.1633 -0.6251
C 1.0525 1.7779 -1.0532
H -4.7059 -1.7749 1.3329
C 4.4085 0.1276 -0.4090
C -3.6506 -1.6027 1.1571
C 1.0817 -0.7332 0.3128
S 3.8548 1.5935 -1.1680
H 0.9988 2.7272 -1.5658
N -2.4233 1.2857 -0.5069
N -1.3134 -0.6318 0.4439
N 3.5201 -0.6632 0.0893
H 1.0901 -1.6812 0.8294
O -3.5853 -0.3514 0.4716
N -1.3172 1.8136 -0.8838

Harmonic vibrations (cm^-1): 58, 104, 152, 168, 177, 223, 262, 271, 373, 375, 396, 440, 482, 507, 530, 582, 600, 644, 693, 707, 742, 768, 800, 819, 838, 864, 867, 897, 903, 978, 1042, 1070, 1157, 1180, 1187, 1221, 1234, 1274, 1309, 1354, 1372, 1415, 1456, 1473, 1496, 1503, 1510, 1529, 1585, 1605, 1656, 3060, 3140, 3179, 3210, 3216, 3219
Zero-point energy: 3.960 eV
Entropy at 298.15 K (vibrations below 60 cm^-1 counted as 60): 438.6 J/(mol K)
Rotational constants (GHz): 1.755, 0.297, 0.254

## C[Si](C)(C)OB(O)[C@]1(Br)SC[C@@H]2NCO[C@@H]21, C8H17BBrNO3SSi

33
C8H17BBrNO3SSi
Br 1.5876 0.6824 -2.4052
O -0.0482 1.4866 0.2661
H -1.1427 0.7778 3.0910
H 0.9457 -3.1793 -3.1470
C 1.2783 2.8477 2.4174
H 2.1284 -1.8247 -1.5920
O 0.8796 -0.3965 1.3258
C 0.2704 -2.6941 -2.4429
H -0.1704 -4.3262 0.3144
C -0.6854 -1.7494 -3.1491
C -1.0251 4.0576 0.7962
H -1.2419 4.8027 1.5632
H -2.4794 1.4748 2.1694
H 1.2200 -4.5669 -0.7863
H -0.1852 -1.2051 -3.9480
H 2.0077 3.2901 1.7378
C 0.4605 -0.4798 -1.2304
Si -0.3274 2.5117 1.5469
H -1.3182 -3.2923 -1.3558
H -1.7919 2.3607 3.5306
H -0.3209 4.4964 0.0887
H 1.0641 -1.3278 1.1465
H 1.6984 1.9222 2.8116
O 0.8871 -2.6283 -0.1575
C 0.3787 -3.9198 -0.5291
S -1.2085 -0.5724 -1.8767
N -0.4520 -3.7144 -1.6780
C -1.5502 1.7068 2.6914
B 0.4461 0.2362 0.2083
H -1.5523 -2.2694 -3.5510
C 1.0651 -1.8913 -1.3663
H -1.9508 3.8457 0.2603
H 1.1330 3.5383 3.2496

Harmonic vibrations (cm^-1): 17, 23, 53, 59, 66, 106, 117, 141, 143, 158, 161, 164, 188, 198, 204, 230, 261, 265, 284, 292, 327, 346, 380, 558, 592, 609, 615, 639, 677, 690, 701, 705, 709, 727, 739, 762, 776, 778, 813, 844, 872, 874, 882, 893, 917, 956, 967, 1005, 1027, 1084, 1114, 1128, 1151, 1155, 1218, 1244, 1270, 1289, 1291, 1296, 1305, 1322, 1339, 1344, 1364, 1397, 1451, 1454, 1461, 1462, 1468, 1470, 1474, 1481, 1504, 1534, 3029, 3030, 3031, 3044, 3070, 3078, 3090, 3111, 3112, 3115, 3119, 3120, 3122, 3137, 3148, 3479, 3724
Zero-point energy: 7.076 eV
Entropy at 298.15 K (vibrations below 60 cm^-1 counted as 60): 603.4 J/(mol K)
Rotational constants (GHz): 0.518, 0.235, 0.201

## CN(C)CCC#N, C5H10N2

17
C5H10N2
H 0.8289 1.6362 1.7655
H -1.1816 -1.4857 -0.9664
N -3.8773 0.1069 -1.1096
H 2.3301 0.7479 1.4894
C -1.5699 -0.7724 -0.2418
H -1.0627 1.1027 0.6540
H 2.3814 -1.1039 0.0710
H 1.6708 1.7834 0.2085
H -1.7133 -1.2991 0.7006
H 0.9277 -1.7223 -0.6968
C 1.4444 -0.8129 -0.3988
C -2.8638 -0.2961 -0.7267
H -0.4454 0.9160 -0.9883
N 0.6486 -0.0544 0.5518
H 1.6758 -0.2298 -1.3037
C 1.4088 1.0914 1.0232
C -0.6024 0.3920 -0.0319

Harmonic vibrations (cm^-1): 57, 106, 128, 245, 264, 285, 361, 388, 408, 465, 535, 787, 874, 958, 1046, 1065, 1070, 1091, 1123, 1179, 1212, 1266, 1310, 1322, 1343, 1421, 1446, 1475, 1483, 1496, 1501, 1510, 1513, 1519, 2299, 2942, 2945, 2951, 3074, 3083, 3087, 3091, 3125, 3131, 3135
Zero-point energy: 4.037 eV
Entropy at 298.15 K (vibrations below 60 cm^-1 counted as 60): 371.6 J/(mol K)
Rotational constants (GHz): 7.137, 1.200, 1.086

## CSCC(=O)NCC1CC1, C7H13NOS

23
C7H13NOS
H 2.0340 0.8214 0.5952
C 1.3903 -1.2099 0.4870
H -1.8243 2.9394 0.7978
H -3.4507 -1.1341 -0.4622
H -1.7443 -0.6994 -0.6813
H 2.9286 -2.6819 -0.1562
H 1.6776 0.0986 2.1652
H -0.7059 0.3933 1.6367
H 1.4058 -0.3607 -1.5519
C 1.3574 0.1522 1.1243
C 1.4084 -1.2964 -1.0124
C 2.6404 -1.6442 -0.2215
H 0.8407 -1.9815 1.0112
H 3.4625 -0.9442 -0.2488
H -1.9933 2.4487 -0.8886
C -0.3077 1.6133 0.0844
H -3.0094 0.1342 -1.6197
S -2.9689 0.8879 0.6646
C -1.7524 2.0955 0.1114
O 0.4615 2.0226 -0.7700
C -2.7633 -0.3158 -0.6604
N 0.0440 0.7664 1.0763
H 0.8690 -2.1055 -1.4809

Harmonic vibrations (cm^-1): 28, 57, 70, 77, 110, 171, 193, 242, 267, 322, 353, 399, 479, 549, 630, 664, 729, 785, 791, 812, 847, 865, 893, 954, 963, 983, 1015, 1031, 1054, 1085, 1103, 1137, 1187, 1197, 1205, 1229, 1258, 1273, 1322, 1362, 1371, 1435, 1446, 1476, 1478, 1484, 1492, 1520, 1568, 1738, 3041, 3057, 3069, 3116, 3128, 3132, 3144, 3148, 3150, 3154, 3231, 3244, 3588
Zero-point energy: 5.325 eV
Entropy at 298.15 K (vibrations below 60 cm^-1 counted as 60): 451.5 J/(mol K)
Rotational constants (GHz): 1.903, 0.644, 0.578